**Tautomeric equilibria, computed (isolated molecules, 298.15 K, ±0.4 kcal/mol)**

tautomer A	tautomer B	ΔH (A to B) (kcal/mol)	ΔG (A to B) (kcal/mol)
COC(O)=C1CC(CO)CO1	COC(=O)C1CC(CO)CO1	-24.5	-23.5
OC(O)=CC1C=C1	O=C(O)CC1C=C1	-25.0	-25.1